## Computed reaction thermochemistry (isolated molecules, 298.15 K, machine-learned potential, ±0.6 kcal/mol)

| reaction | heat of reaction (kcal/mol) | Gibbs energy of reaction (kcal/mol) |
| --- | --- | --- |
| NCC1CCCCNO1 + C → CC1CCCCNO1 + CN | 5.0 | 3.1 |
| NCC1CCCCNO1 + ClCl → NCC1CC(Cl)CCNO1 + Cl | -30.2 | -29.9 |
| NCC1CCCCNO1 + ClCl → NCC1CCC(Cl)CNO1 + Cl | -31.1 | -30.5 |